Conformers, computed (isolated molecules, atoms numbered as in the SMILES, hydrogens last, ±0.4 kJ/mol):

CP(C)c1ccc2ccncc2c1:

conformer  shape             ΔE (kJ/mol)
1          C1-P2-C4-C5 -71°  0.0
2          C1-P2-C4-C5 50°   0.0
3          C1-P2-C4-C5 129°  2.8

O/N=C/[C@@H]1CC[C@@H]2CCSC[C@H]2C1:

conformer  shape                                                                                                                                         ΔE (kJ/mol)
1          H14-O1-N2-C3 180°; N2-C3-C4-C5 131°; C3 on C4 axial; C8 on C7 equatorial; C11 on C12 equatorial; C6 on C7 equatorial; C13 on C12 equatorial   0.0
2          H14-O1-N2-C3 180°; N2-C3-C4-C5 -7°; C3 on C4 axial; C8 on C7 equatorial; C11 on C12 equatorial; C6 on C7 equatorial; C13 on C12 equatorial    0.7
3          H14-O1-N2-C3 180°; N2-C3-C4-C5 -119°; C3 on C4 axial; C8 on C7 equatorial; C11 on C12 equatorial; C6 on C7 equatorial; C13 on C12 equatorial  2.6

O/N=C/[C@@H]1CC[C@H]2CCSC[C@@H]2C1:

conformer  shape                                                                                                                                               ΔE (kJ/mol)
1          H14-O1-N2-C3 -180°; N2-C3-C4-C5 -120°; C3 on C4 equatorial; C8 on C7 equatorial; C11 on C12 equatorial; C6 on C7 equatorial; C13 on C12 equatorial  0.0
2          H14-O1-N2-C3 -180°; N2-C3-C4-C5 121°; C3 on C4 equatorial; C8 on C7 equatorial; C11 on C12 equatorial; C6 on C7 equatorial; C13 on C12 equatorial   1.1
3          H14-O1-N2-C3 179°; N2-C3-C4-C5 0°; C3 on C4 equatorial; C8 on C7 equatorial; C11 on C12 equatorial; C6 on C7 equatorial; C13 on C12 equatorial      1.4
4          H14-O1-N2-C3 -180°; N2-C3-C4-C5 -118°                                                                                                               24.6
5          H14-O1-N2-C3 180°; N2-C3-C4-C5 2°                                                                                                                   26.0

O/N=C\[C@@H]1CC[C@@H]2CCSC[C@@H]2C1:

conformer  shape                                                                                                                               ΔE (kJ/mol)
1          H14-O1-N2-C3 178°; N2-C3-C4-C5 -161°; C3 on C4 axial; C8 on C7 equatorial; C11 on C12 axial; C6 on C7 axial; C13 on C12 equatorial  0.0
2          H14-O1-N2-C3 -178°; N2-C3-C4-C5 -73°; C3 on C4 axial; C8 on C7 equatorial; C11 on C12 axial; C6 on C7 axial; C13 on C12 equatorial  5.1
3          H14-O1-N2-C3 178°; N2-C3-C4-C5 -156°                                                                                                13.7
4          H14-O1-N2-C3 177°; N2-C3-C4-C5 -161°                                                                                                15.4

C#CC[C@@H](C)N(C)C:

conformer  shape                               ΔE (kJ/mol)
1          C2-C3-C4-C5 67°; C3-C4-N6-C7 -55°   0.0
2          C2-C3-C4-C5 64°; C3-C4-N6-C7 161°   0.1
3          C2-C3-C4-C5 -66°; C3-C4-N6-C7 178°  3.5
4          C2-C3-C4-C5 -49°; C3-C4-N6-C7 68°   4.0
5          C2-C3-C4-C5 173°; C3-C4-N6-C7 -72°  4.5

C#C[C@@]1(O)[C@@H](C(=O)O)CCC[C@@H]1C=C:

conformer  shape                                                                                                                                                                                   ΔE (kJ/mol)
1          C2-C3-O4-H16 63°; C3-C5-C6-O7 -17°; C5-C6-O8-H18 178°; C11-C12-C13-C14 14°; C2 on C3 axial; O4 on C3 equatorial; C6 on C5 equatorial; C13 on C12 axial; hydrogen bond O4-H···O7 1.97 Å  0.0
2          C2-C3-O4-H16 -72°; C3-C5-C6-O7 38°; C5-C6-O8-H18 -177°; C11-C12-C13-C14 -12°; C2 on C3 equatorial; O4 on C3 axial; C6 on C5 axial; C13 on C12 equatorial                                3.4
3          C2-C3-O4-H16 68°; C3-C5-C6-O7 129°; C5-C6-O8-H18 179°; C11-C12-C13-C14 15°; C2 on C3 axial; O4 on C3 equatorial; C6 on C5 equatorial; C13 on C12 axial                                  6.7
4          C2-C3-O4-H16 -44°; C3-C5-C6-O7 34°; C5-C6-O8-H18 -177°; C11-C12-C13-C14 129°; C2 on C3 equatorial; O4 on C3 axial; C6 on C5 axial; C13 on C12 equatorial                                8.7
5          C2-C3-O4-H16 -56°; C3-C5-C6-O7 138°; C5-C6-O8-H18 7°; C11-C12-C13-C14 111°; C2 on C3 axial; O4 on C3 equatorial; C6 on C5 equatorial; C13 on C12 axial; hydrogen bond O8-H···O4 1.78 Å  11.4